**Reaction enthalpies from bond strengths (computed, gas phase, 298.15 K, bond dissociation enthalpies in kJ/mol, ±2 kJ/mol)**

Nc1cocc1O + hydrogen sulfide (S) → Nc1cocc1S + water (O)
Broken: C-O in Nc1cocc1O 477.7, S-H in hydrogen sulfide (S) 380.5
Formed: C-S in Nc1cocc1S 402.7, O-H in water (O) 496.4
ΔH = 858.2 - 899.1 = -40.9 kJ/mol

Nc1cocc1S + hydrogen chloride (Cl) → Nc1cocc1Cl + hydrogen sulfide (S)
Broken: C-S in Nc1cocc1S 402.7, Cl-H in hydrogen chloride (Cl) 431.1
Formed: C-Cl in Nc1cocc1Cl 426.5, S-H in hydrogen sulfide (S) 380.5
ΔH = 833.8 - 807.0 = 26.8 kJ/mol

O=C(O)c1cocc1S + hydrogen ([H][H]) → formic acid (O=CO) + Sc1ccoc1
Broken: C-C in O=C(O)c1cocc1S 482.2, H-H in hydrogen ([H][H]) 435.4
Formed: C-H in formic acid (O=CO) 411.6, C-H in Sc1ccoc1 500.2
ΔH = 917.6 - 911.8 = 5.8 kJ/mol

O=Cc1cocc1C=O + hydrogen fluoride (F) → O=CF + O=Cc1ccoc1
Broken: C-C in O=Cc1cocc1C=O 441.0, F-H in hydrogen fluoride (F) 570.3
Formed: C-F in O=CF 504.0, C-H in O=Cc1ccoc1 509.2
ΔH = 1011.3 - 1013.2 = -1.9 kJ/mol

O=Cc1cocc1Cl + hydrogen chloride (Cl) → Clc1cocc1Cl + formaldehyde (C=O)
Broken: C-C in O=Cc1cocc1Cl 441.6, Cl-H in hydrogen chloride (Cl) 431.1
Formed: C-Cl in Clc1cocc1Cl 423.5, C-H in formaldehyde (C=O) 368.5
ΔH = 872.7 - 792.0 = 80.7 kJ/mol